Reaction enthalpies from bond strengths (computed, gas phase, 298.15 K, bond dissociation enthalpies in kJ/mol, machine-learned potential, ±2 kJ/mol)

CC(=O)NCNC(=O)OCC(=O)O + hydrogen sulfide, S → CC(=O)NS + CNC(=O)OCC(=O)O: ΔH 78.6 kJ/mol
  broken: N-C in CC(=O)NCNC(=O)OCC(=O)O 396.4, S-H in hydrogen sulfide, S 380.5
  formed: N-S in CC(=O)NS 303.6, C-H in CNC(=O)OCC(=O)O 394.7